Geometry (computed, gas phase, Å, at the energy minimum):

22
C12H8N2
H 1.7231 4.1960 1.8114
H 2.2960 2.1603 3.0956
H -0.4302 1.7889 -1.0093
C 1.3782 3.2283 1.4752
C 0.1663 1.8824 -0.1144
C -0.8383 -2.9904 -0.6942
C 1.2582 0.8392 1.7673
C 1.7003 2.0834 2.1971
N 0.3554 -1.6609 0.8842
C -2.5826 -1.9417 -3.5949
C -0.0765 -2.8432 0.4532
C 0.4879 0.7311 0.6077
H 0.3575 4.0109 -0.2439
C 0.6105 3.1241 0.3196
H -1.1844 -3.9523 -1.0376
H -3.1638 -1.9926 -4.4820
H 0.1989 -3.7026 1.0507
N -0.7148 -0.6234 -0.9739
C -1.9219 -1.8665 -2.5892
C 0.0158 -0.5940 0.1467
H 1.5019 -0.0559 2.3192
C -1.1377 -1.8208 -1.3885
SMILES: C#Cc1ccnc(-c2ccccc2)n1

15
C7H4N2O2
H 1.6456 -1.9944 1.7736
H 0.1299 1.3482 -2.2533
C -2.0798 0.5517 0.8648
H -0.6496 -1.1714 2.3847
C -3.1802 0.9764 1.1129
C 1.1092 -1.3056 1.1349
O 2.8068 0.0361 -2.3759
C -0.1574 -0.8551 1.4786
H -4.1496 1.3585 1.3196
N 1.7315 -0.9248 0.0197
C 1.0542 -0.0800 -0.7501
N -0.1611 0.4187 -0.5275
C -0.7745 0.0292 0.5989
C 1.7171 0.3855 -2.0348
O 0.9580 1.2268 -2.7458
SMILES: C#Cc1ccnc(C(=O)O)n1

17
C8H6N2O
N -0.9768 -1.2169 -1.2548
H -0.5667 -1.0032 -3.2575
C -0.6828 -0.7521 -0.0391
H 0.0029 -0.9791 2.6974
C 0.5806 0.3899 -2.0819
N 0.1763 0.2215 0.2605
C -1.3983 -1.3950 1.1369
C -0.3365 -0.6356 -2.2660
C 1.7390 1.8473 -0.4765
H 1.0935 0.8546 -2.9094
H -1.2792 0.1954 2.5606
C 2.5232 2.7347 -0.2510
C 0.8113 0.7956 -0.7712
O -2.1936 -2.2832 0.9482
H -1.6431 -1.4180 3.2391
C -1.0630 -0.8701 2.5041
H 3.2132 3.5141 -0.0396
SMILES: C#Cc1ccnc(C(C)=O)n1